**Computed conformers of O=C(Nc1ncon1)[C@@H]1C[C@@H]2CCCC[C@@H]2[C@H]2CCCS[C@@H]21 (isolated molecules, atoms numbered as in the SMILES, hydrogens last, machine-learned potential, ±0.4 kJ/mol)**

conformer: shape, relative energy (kJ/mol)
1: O1-C2-N3-C4 173°; C2-N3-C4-N5 35°; O1-C2-C9-C10 45°, 0.0
2: O1-C2-N3-C4 175°; C2-N3-C4-N5 -172°; O1-C2-C9-C10 21°, 8.0
3: O1-C2-N3-C4 -172°; C2-N3-C4-N5 -175°; O1-C2-C9-C10 79°, 9.0